Reaction energies (computed, isolated molecules, 298.15 K, ±2 kJ/mol)

| reaction | type | reaction enthalpy (kJ/mol) |
| --- | --- | --- |
| FC(F)C1CCCNC1 + methane, C = CC1CCCNC1 + FCF | exchange of groups with methane | 38.9 |
| FC(F)C1CCCNC1 + chlorine, ClCl = FC(F)C1(Cl)CCCNC1 + hydrogen chloride, Cl | chlorination of a saturated carbon | -127.2 |
| FC(F)C1CCCNC1 + chlorine, ClCl = FC(F)C1CCCNC1Cl + hydrogen chloride, Cl | chlorination of a saturated carbon | -129.0 |
| CN1CCCCC1Cl + water, O = CN1CCCCC1O + hydrogen chloride, Cl | exchange of chlorine for hydroxyl | 30.2 |
| CN1CCCCC1Cl + chlorine, ClCl = CN1C(Cl)CCCC1Cl + hydrogen chloride, Cl | chlorination of a saturated carbon | -133.2 |
| CN1CCCCC1Cl = CN1C=CCCC1 + hydrogen chloride, Cl | loss of hydrogen chloride | 74.3 |
| CN1CCCCC1Cl + chlorine, ClCl = CN1CCCCC1(Cl)Cl + hydrogen chloride, Cl | chlorination of a saturated carbon | -112.1 |
| C=CCCCSC + hydrogen bromide, Br = CSCCCC(C)Br | addition of hydrogen bromide to the C=C bond | -86.1 |
| C=CCCCSC + hydrogen chloride, Cl = CSCCCC(C)Cl | addition of hydrogen chloride to the C=C bond | -76.6 |
| C=CCCCSC + water, O = CSCCCC(C)O | addition of water to the C=C bond | -50.7 |
| C=CCCCSC + hydrogen chloride, Cl = CSCCCCCCl | addition of hydrogen chloride to the C=C bond | -60.4 |
| C=CCCCSC + methane, C = propene, C=CC + CCCSC | exchange of groups with methane | 10.5 |
| C=CCCCSC + water, O = CSCCCCCO | addition of water to the C=C bond | -33.8 |
| C=CCCCSC + hydrogen bromide, Br = CSCCCCCBr | addition of hydrogen bromide to the C=C bond | -70.7 |
| C=CCCCSC + methane, C = ethylene, C=C + CCCCSC | exchange of groups with methane | 21.6 |
| CCCCP(C)(C)=O + chlorine, ClCl = CCCCP(C)(=O)CCl + hydrogen chloride, Cl | chlorination of a saturated carbon | -102.4 |
| CCCCP(C)(C)=O + methane, C = butane, CCCC + trimethylphosphine oxide, CP(C)(C)=O | exchange of groups with methane | 7.0 |
| CCCCP(C)(C)=O + chlorine, ClCl = CP(C)(=O)CCCCCl + hydrogen chloride, Cl | chlorination of a saturated carbon | -121.7 |
| O=[N+]([O-])C=CF + 3 hydrogen, [H][H] = NC=CF + 2 water, O | reduction of the nitro group with hydrogen | -470.6 |
| O=[N+]([O-])C=CF + hydrogen, [H][H] = O=[N+]([O-])CCF | hydrogenation of the C=C bond | -135.9 |
| O=[N+]([O-])C=CF + hydrogen bromide, Br = O=[N+]([O-])CC(F)Br | addition of hydrogen bromide to the C=C bond | -75.0 |
| O=[N+]([O-])C=CF + hydrogen chloride, Cl = O=[N+]([O-])CC(F)Cl | addition of hydrogen chloride to the C=C bond | -71.5 |
| O=[N+]([O-])C=CF + water, O = O=[N+]([O-])C(O)CF | addition of water to the C=C bond | -66.8 |
| O=[N+]([O-])C=CF + bromine, BrBr = O=[N+]([O-])C(Br)C(F)Br | addition of bromine to the C=C bond | -91.2 |
| O=[N+]([O-])C=CF + hydrogen chloride, Cl = O=[N+]([O-])C(Cl)CF | addition of hydrogen chloride to the C=C bond | -50.2 |
| O=[N+]([O-])C=CF + water, O = O=[N+]([O-])CC(O)F | addition of water to the C=C bond | -93.8 |
| C#CCSCF + hydrogen peroxide, OO = C#CCS(=O)CF + water, O | oxidation of the sulfur atom with hydrogen peroxide | -197.2 |
| C#CCSCF + methane, C = propyne, C#CC + CSCF | exchange of groups with methane | 4.3 |
| C#CCSCF + methane, C = acetylene, C#C + CCSCF | exchange of groups with methane | 23.2 |
| C#CCSCF + chlorine, ClCl = C#CC(Cl)SCF + hydrogen chloride, Cl | chlorination of a saturated carbon | -101.3 |
| C#CCSCF + hydrogen, [H][H] = C=CCSCF | hydrogenation of the C#C bond to C=C | -178.3 |
| C#CCSCF + chlorine, ClCl = C#CCSC(F)Cl + hydrogen chloride, Cl | chlorination of a saturated carbon | -114.6 |
| COC(C)=NCCCl + methane, C = CCN=C(C)OC + chloromethane, CCl | exchange of groups with methane | 21.7 |
| COC(C)=NCCCl + methane, C = ethane, CC + COC=NCCCl | exchange of groups with methane | 30.0 |
| COC(C)=NCCCl + chlorine, ClCl = COC(C)=NC(Cl)CCl + hydrogen chloride, Cl | chlorination of a saturated carbon | -131.2 |
| COC(C)=NCCCl + hydrogen, [H][H] = COC(C)NCCCl | hydrogenation of the C=N bond | -46.8 |
| COC(C)=NCCCl = C=CN=C(C)OC + hydrogen chloride, Cl | loss of hydrogen chloride | 47.8 |
| COC(C)=NCCCl + chlorine, ClCl = COC(C)=NCC(Cl)Cl + hydrogen chloride, Cl | chlorination of a saturated carbon | -115.3 |
| COC(C)=NCCCl + water, O = COC(C)=NCCO + hydrogen chloride, Cl | exchange of chlorine for hydroxyl | 19.3 |
| N#Cc1nnnn1C=O + hydrogen cyanide, C#N = N#Cc1nnnn1C(O)C#N | addition of hydrogen cyanide to the carbonyl group | -20.7 |
| N#Cc1nnnn1C=O + hydrogen peroxide, OO = N#Cc1nnnn1C(=O)O + water, O | oxidation of the C(=O)-H group with hydrogen peroxide | -341.3 |
| N#Cc1nnnn1C=O + methane, C = hydrogen cyanide, C#N + Cc1nnnn1C=O | exchange of groups with methane | -30.4 |
| N#Cc1nnnn1C=O + hydroxylamine, NO = N#Cc1nnnn1C=NO + water, O | oxime formation | -33.1 |
| N#Cc1nnnn1C=O + hydrogen, [H][H] = N#Cc1nnnn1CO | hydrogenation of the C=O bond | -79.5 |
| N#Cc1nnnn1C=O + methanol, CO = COC(O)n1nnnc1C#N | addition of methanol to the carbonyl group | -49.2 |
| N#Cc1nnnn1C=O + methylamine, CN = CN=Cn1nnnc1C#N + water, O | imine formation with methylamine | -22.8 |
| N#Cc1nnnn1C=O + water, O = NC(=O)c1nnnn1C=O | addition of water to the C≡N bond | -114.7 |
| CSCC(=O)C=CO + methane, C = CCSC + O=CC=CO | exchange of groups with methane | 42.0 |
| CSCC(=O)C=CO + chlorine, ClCl = O=C(C=CO)CSCCl + hydrogen chloride, Cl | chlorination of a saturated carbon | -75.7 |
| CSCC(=O)C=CO + hydrogen chloride, Cl = CSCC(=O)CC(O)Cl | addition of hydrogen chloride to the C=C bond | -27.2 |
| CSCC(=O)C=CO + hydrogen, [H][H] = CSCC(=O)CCO | hydrogenation of the C=C bond | -69.1 |
| CSCC(=O)C=CO + methane, C = vinyl alcohol, C=CO + CSCC(C)=O | exchange of groups with methane | 59.9 |
| CSCC(=O)C=CO + hydrogen, [H][H] = CSCC(O)C=CO | hydrogenation of the C=O bond | -25.7 |
| CSCC(=O)C=CO + water, O = CSCC(O)(O)C=CO | hydration of the carbonyl group | 3.3 |
| CSCC(=O)C=CO + hydrogen chloride, Cl = CSCC(=O)C(Cl)CO | addition of hydrogen chloride to the C=C bond | -0.1 |
| C#CCC(=O)C=CC + water, O = C#CCC(=O)C(O)CC | addition of water to the C=C bond | -40.1 |
| C#CCC(=O)C=CC + hydrogen bromide, Br = C#CCC(=O)CC(C)Br | addition of hydrogen bromide to the C=C bond | -66.1 |
| C#CCC(=O)C=CC + hydroxylamine, NO = C#CCC(C=CC)=NO + water, O | oxime formation | -48.7 |
| C#CCC(=O)C=CC + methane, C = propyne, C#CC + CC=CC(C)=O | exchange of groups with methane | -1.0 |
| C#CCC(=O)C=CC + 1,3-butadiene, C=CC=C = C#CCC(=O)C1CC=CCC1C | Diels-Alder reaction with 1,3-butadiene | -157.2 |
| C#CCC(=O)C=CC + hydrogen chloride, Cl = C#CCC(=O)C(Cl)CC | addition of hydrogen chloride to the C=C bond | -46.3 |
| C#CCC(=O)C=CC + hydrogen bromide, Br = C#CCC(=O)C(Br)CC | addition of hydrogen bromide to the C=C bond | -57.0 |
| C#CCC(=O)C=CC + water, O = C#CCC(=O)CC(C)O | addition of water to the C=C bond | -46.4 |
| c1noc2c1SCN2 + chlorine, ClCl = ClC1Nc2oncc2S1 + hydrogen chloride, Cl | chlorination of a saturated carbon | -134.2 |
| c1noc2c1SCN2 + nitric acid, O[N+](=O)[O-] = O=[N+]([O-])c1noc2c1SCN2 + water, O | nitration of the aromatic ring with nitric acid | -91.0 |
| c1noc2c1SCN2 + hydrogen peroxide, OO = O=S1CNc2oncc21 + water, O | oxidation of the sulfur atom with hydrogen peroxide | -228.1 |
| c1noc2c1SCN2 + chlorine, ClCl = Clc1noc2c1SCN2 + hydrogen chloride, Cl | chlorination of the aromatic ring | -109.4 |
| NCNCC(F)(F)F + chlorine, ClCl = NCNC(Cl)C(F)(F)F + hydrogen chloride, Cl | chlorination of a saturated carbon | -126.2 |
| NCNCC(F)(F)F + chlorine, ClCl = NC(Cl)NCC(F)(F)F + hydrogen chloride, Cl | chlorination of a saturated carbon | -150.6 |
| NCNCC(F)(F)F + methane, C = CCNCN + fluoroform, FC(F)F | exchange of groups with methane | 35.6 |
| NCNCC(F)(F)F + methane, C = CC(F)(F)F + CNCN | exchange of groups with methane | 8.3 |